Calculated positions (Å) and forces (eV/Å, ±0.009), distorted molecules. Atoms in the order of the SMILES, hydrogens last

C=C(/C=C/C(=O)O)Cc1ccccc1:

Energy above the relaxed shape: 2.861 eV

atom x y z Fx Fy Fz
C1 0.378 1.724 -0.869 0.012 -0.081 -0.002
C2 0.669 0.415 -0.805 -0.046 0.102 0.019
C3 1.680 -0.127 -1.704 -0.014 -0.025 0.021
C4 2.067 -1.410 -1.749 0.010 -0.013 0.000
C5 3.100 -1.835 -2.709 0.008 0.012 -0.009
O6 3.669 -1.129 -3.504 -0.007 0.007 0.007
O7 3.354 -3.158 -2.603 0.022 -0.017 -0.022
C8 0.002 -0.538 0.159 -0.480 -0.018 -0.212
C9 -1.031 0.091 1.049 6.357 0.248 3.169
C10 -2.274 0.299 0.930 -3.728 -5.863 -13.377
C11 -3.316 0.783 1.451 -3.979 3.430 5.170
C12 -2.947 1.317 2.681 -0.830 0.772 1.203
C13 -1.622 1.240 3.097 0.052 0.052 0.131
C14 -0.672 0.631 2.283 1.405 0.124 0.886
H15 -0.363 2.173 -0.225 -0.013 0.019 0.009
H16 0.887 2.360 -1.579 0.000 0.011 -0.004
H17 2.155 0.564 -2.391 -0.006 0.010 -0.003
H18 1.655 -2.172 -1.105 -0.008 -0.010 0.001
H19 4.032 -3.353 -3.263 -0.021 0.009 0.025
H20 -0.456 -1.346 -0.418 -0.075 0.008 -0.013
H21 0.778 -1.004 0.773 -0.080 0.050 0.069
H22 -2.651 -0.239 -0.315 0.940 1.281 2.977
H23 -4.345 0.836 1.124 0.355 -0.263 -0.381
H24 -3.688 1.786 3.314 0.058 0.079 0.175
H25 -1.329 1.648 4.053 -0.008 -0.009 -0.033
H26 0.358 0.571 2.608 0.075 0.086 0.194

COCC=C=Cc1ccc(N)cc1:

Energy above the relaxed shape: 0.483 eV

atom x y z Fx Fy Fz
C1 -2.334 0.460 2.592 0.750 -0.325 2.183
O2 -2.981 1.690 2.429 0.069 0.326 -1.590
C3 -2.906 2.100 1.041 0.015 -0.282 0.376
C4 -1.525 2.522 0.636 1.181 -1.208 -1.660
C5 -0.840 1.939 -0.367 -0.966 0.608 1.598
C6 -0.207 1.303 -1.332 -0.830 1.193 -1.057
C7 0.664 0.157 -1.183 0.344 -1.168 -0.988
C8 1.162 -0.517 -2.352 -0.133 0.859 2.770
C9 2.018 -1.587 -2.212 -0.805 0.443 0.556
C10 2.359 -2.106 -0.964 -0.832 1.788 -0.161
N11 3.163 -3.189 -0.880 -0.445 -0.802 4.166
C12 1.847 -1.442 0.164 0.283 -1.275 1.019
C13 0.987 -0.372 0.071 0.381 0.531 -0.577
H14 -2.732 -0.349 2.002 -0.411 -0.169 -0.487
H15 -1.238 0.492 2.423 -0.498 0.231 -0.076
H16 -2.485 0.205 3.674 0.184 0.070 -0.975
H17 -3.256 1.299 0.375 0.058 0.056 0.239
H18 -3.563 2.949 0.921 -0.319 0.168 0.235
H19 -1.064 3.324 1.180 0.093 0.320 0.187
H20 -0.390 1.708 -2.364 0.337 -0.529 0.950
H21 0.918 -0.107 -3.289 -0.232 0.248 -1.125
H22 2.362 -2.044 -3.083 0.688 -0.804 -1.252
H23 3.745 -3.395 -1.595 1.847 -0.541 -2.751
H24 3.649 -3.298 0.022 -0.592 0.043 -0.849
H25 2.073 -1.847 1.172 -0.007 0.301 -0.745
H26 0.668 0.139 0.968 -0.163 -0.085 0.013